Calculated conformers of O=C=C(Br)CO (isolated molecules, atoms numbered as in the SMILES, hydrogens last, ±0.004 eV):

| conformer | shape | ΔE (eV) |
| --- | --- | --- |
| 1 | C2-C3-C5-O6 -106°; C3-C5-O6-H9 -61° | 0.000 |
| 2 | C2-C3-C5-O6 -114°; C3-C5-O6-H9 55° | 0.013 |
| 3 | C2-C3-C5-O6 -106°; C3-C5-O6-H9 -162° | 0.067 |